Calculated electron affinities of radicals (gas phase, 298.15 K, machine-learned potential, ±0.5 kcal/mol):

radical: anion; electron affinity (kcal/mol)
- [CH2]C(=O)n1nnnc1C: [CH2-]C(=O)n1nnnc1C; 65.8